Conformers (calculated, gas phase, atoms numbered as in the SMILES, hydrogens last, machine-learned potential, ±0.004 eV):

CC(=O)C[C@H]1CC[C@@H](c2ccc(F)cc2)C1=O:

conformer	shape	energy above the lowest (eV)
1	C1-C2-C4-C5 -174°; C2-C4-C5-C6 72°; C7-C8-C9-C10 5°	0.000
2	C1-C2-C4-C5 -177°; C2-C4-C5-C6 73°; C7-C8-C9-C10 7°	0.001
3	C1-C2-C4-C5 135°; C2-C4-C5-C6 170°; C7-C8-C9-C10 -169°	0.028
4	C1-C2-C4-C5 -173°; C2-C4-C5-C6 74°; C7-C8-C9-C10 -67°	0.036
5	C1-C2-C4-C5 -179°; C2-C4-C5-C6 75°; C7-C8-C9-C10 -2°	0.041

N#CC[C@H](C=O)[C@H]1CO1:

conformer	shape	energy above the lowest (eV)
1	C2-C3-C4-C5 -178°; C3-C4-C5-O6 -8°; C3-C4-C7-C8 85°	0.000
2	C2-C3-C4-C5 71°; C3-C4-C5-O6 12°; C3-C4-C7-C8 95°	0.020
3	C2-C3-C4-C5 -69°; C3-C4-C5-O6 -16°; C3-C4-C7-C8 -145°	0.022
4	C2-C3-C4-C5 61°; C3-C4-C5-O6 -137°; C3-C4-C7-C8 -138°	0.043
5	C2-C3-C4-C5 -174°; C3-C4-C5-O6 -1°; C3-C4-C7-C8 -158°	0.062